# Conformers, computed (isolated molecules, atoms numbered as in the SMILES, hydrogens last, from a machine-learned potential, ±0.4 kJ/mol)

## N#C[C@]12N[C@H]([N+](=O)[O-])CC[C@@H]1OCS2

| conformer | shape | ΔE (kJ/mol) |
| --- | --- | --- |
| 1 | N4-C5-N6-O7 -143°; C2 on C3 axial; S14 on C3 equatorial; N6 on C5 axial; O12 on C11 equatorial | 0.00 |
| 2 | N4-C5-N6-O7 163°; hydrogen bond N4-H···O8 2.05 Å | 20.14 |
| 3 | N4-C5-N6-O7 -130°; C2 on C3 axial; S14 on C3 equatorial; N6 on C5 axial; O12 on C11 equatorial | 24.68 |
| 4 | N4-C5-N6-O7 -117° | 27.48 |

## N#C[C@]12N[C@@H]([N+](=O)[O-])CC[C@H]1OCS2

| conformer | shape | ΔE (kJ/mol) |
| --- | --- | --- |
| 1 | N4-C5-N6-O7 -62° | 0.00 |
| 2 | N4-C5-N6-O7 -161°; hydrogen bond N4-H···O8 2.06 Å | 0.25 |
| 3 | N4-C5-N6-O7 -63° | 1.75 |
| 4 | N4-C5-N6-O7 -144° | 18.62 |

## N#C[C@]12N[C@@H]([N+](=O)[O-])CC[C@@H]1OCS2

| conformer | shape | ΔE (kJ/mol) |
| --- | --- | --- |
| 1 | N4-C5-N6-O7 -42°; C2 on C3 axial; S14 on C3 equatorial; N6 on C5 equatorial; O12 on C11 equatorial | 0.00 |
| 2 | N4-C5-N6-O7 75° | 12.67 |